## Reaction thermochemistry (computed, gas phase, 298.15 K, ±2 kJ/mol)

{"reaction": "CC(=O)C(=O)C=O + methanol, CO → COC(O)C(=O)C(C)=O", "type": "addition of methanol to the carbonyl group", "reaction_enthalpy_kj_per_mol": -78.4}
{"reaction": "CC(=O)C(=O)C=O + methylamine, CN → CN=C(C)C(=O)C=O + water, O", "type": "imine formation with methylamine", "reaction_enthalpy_kj_per_mol": -23.4}
{"reaction": "CC(=O)C(=O)C=O + hydrogen peroxide, OO → CC(=O)C(=O)C(=O)O + water, O", "type": "oxidation of the C(=O)-H group with hydrogen peroxide", "reaction_enthalpy_kj_per_mol": -362.7}
{"reaction": "CC(=O)C(=O)C=O + methane, C → CC(=O)C=O + acetaldehyde, CC=O", "type": "exchange of groups with methane", "reaction_enthalpy_kj_per_mol": -4.9}
{"reaction": "CC(=O)C(=O)C=O + methylamine, CN → CN=CC(=O)C(C)=O + water, O", "type": "imine formation with methylamine", "reaction_enthalpy_kj_per_mol": -43.0}
{"reaction": "CC(=O)C(=O)C=O + hydrogen cyanide, C#N → CC(=O)C(=O)C(O)C#N", "type": "addition of hydrogen cyanide to the carbonyl group", "reaction_enthalpy_kj_per_mol": -80.5}
{"reaction": "CC(=O)C(=O)C=O + hydroxylamine, NO → CC(=O)C(C=O)=NO + water, O", "type": "oxime formation", "reaction_enthalpy_kj_per_mol": -87.5}
{"reaction": "CC(=O)C(=O)C=O + water, O → CC(O)(O)C(=O)C=O", "type": "hydration of the carbonyl group", "reaction_enthalpy_kj_per_mol": -44.5}